**Computed proton affinities of CCC(C)(C)CN (isolated molecules, 298.15 K, ±0.4 kcal/mol)**

ion formed: atom | proton affinity (kcal/mol)
- CCC(C)(C)C[NH3+]: N | 222.5